Effects of one substituent (computed, isolated molecules, 298.15 K, ±2 kJ/mol)

**Bond dissociation enthalpy**

substituent,molecule,product,bond dissociation enthalpy (kJ/mol)
cyclopropyl,c1ccc(CCCc2cccc(C3CC3)c2)cc1,[CH2]Cc1ccccc1 + [CH2]c1cccc(C2CC2)c1,327
H,c1ccc(CCCc2ccccc2)cc1,[CH2]c1ccccc1 + [CH2]Cc1ccccc1,328
methyl,Cc1cccc(CCCc2ccccc2)c1,[CH2]c1cccc(C)c1 + [CH2]Cc1ccccc1,329
aminomethyl,NCc1cccc(CCCc2ccccc2)c1,[CH2]c1cccc(CN)c1 + [CH2]Cc1ccccc1,329
hydroxy,Oc1cccc(CCCc2ccccc2)c1,[CH2]c1cccc(O)c1 + [CH2]Cc1ccccc1,329
fluoro,Fc1cccc(CCCc2ccccc2)c1,[CH2]c1cccc(F)c1 + [CH2]Cc1ccccc1,329
methoxy,COc1cccc(CCCc2ccccc2)c1,[CH2]c1cccc(OC)c1 + [CH2]Cc1ccccc1,330
amino,Nc1cccc(CCCc2ccccc2)c1,[CH2]c1cccc(N)c1 + [CH2]Cc1ccccc1,330
ethyl,CCc1cccc(CCCc2ccccc2)c1,[CH2]c1cccc(CC)c1 + [CH2]Cc1ccccc1,331
chloro,Clc1cccc(CCCc2ccccc2)c1,[CH2]c1cccc(Cl)c1 + [CH2]Cc1ccccc1,331
ethynyl,C#Cc1cccc(CCCc2ccccc2)c1,C#Cc1cccc([CH2])c1 + [CH2]Cc1ccccc1,331
mercapto,Sc1cccc(CCCc2ccccc2)c1,[CH2]c1cccc(S)c1 + [CH2]Cc1ccccc1,331
bromo,Brc1cccc(CCCc2ccccc2)c1,[CH2]c1cccc(Br)c1 + [CH2]Cc1ccccc1,331
formyl,O=Cc1cccc(CCCc2ccccc2)c1,[CH2]c1cccc(C=O)c1 + [CH2]Cc1ccccc1,331
isopropyl,CC(C)c1cccc(CCCc2ccccc2)c1,[CH2]c1cccc(C(C)C)c1 + [CH2]Cc1ccccc1,332
vinyl,C=Cc1cccc(CCCc2ccccc2)c1,[CH2]c1cccc(C=C)c1 + [CH2]Cc1ccccc1,332
carboxy,O=C(O)c1cccc(CCCc2ccccc2)c1,[CH2]c1cccc(C(=O)O)c1 + [CH2]Cc1ccccc1,332
methylthio,CSc1cccc(CCCc2ccccc2)c1,[CH2]c1cccc(SC)c1 + [CH2]Cc1ccccc1,332
cyano,N#Cc1cccc(CCCc2ccccc2)c1,[CH2]c1cccc(C#N)c1 + [CH2]Cc1ccccc1,332
acetyl,CC(=O)c1cccc(CCCc2ccccc2)c1,[CH2]c1cccc(C(C)=O)c1 + [CH2]Cc1ccccc1,332
dimethylamino,CN(C)c1cccc(CCCc2ccccc2)c1,[CH2]c1cccc(N(C)C)c1 + [CH2]Cc1ccccc1,333
nitro,O=[N+]([O-])c1cccc(CCCc2ccccc2)c1,[CH2]c1cccc([N+](=O)[O-])c1 + [CH2]Cc1ccccc1,334
hydroxymethyl,OCc1cccc(CCCc2ccccc2)c1,[CH2]c1cccc(CO)c1 + [CH2]Cc1ccccc1,334
carbamoyl,NC(=O)c1cccc(CCCc2ccccc2)c1,[CH2]c1cccc(C(N)=O)c1 + [CH2]Cc1ccccc1,335

**Deprotonation enthalpy**

substituent,molecule,product,deprotonation enthalpy (kJ/mol)
carboxy,O=C(O)CNC(=O)OCO,O=C(O)C[N-]C(=O)OCO,1400
methylsulfonyl,CS(=O)(=O)CNC(=O)OCO,CS(=O)(=O)C[N-]C(=O)OCO,1409
nitro,O=C(NC[N+](=O)[O-])OCO,O=C([N-]C[N+](=O)[O-])OCO,1414
cyano,N#CCNC(=O)OCO,N#CC[N-]C(=O)OCO,1419
carbamoyl,NC(=O)CNC(=O)OCO,NC(=O)C[N-]C(=O)OCO,1428
chloro,O=C(NCCl)OCO,O=C([N-]CCl)OCO,1431
trifluoromethyl,O=C(NCC(F)(F)F)OCO,O=C([N-]CC(F)(F)F)OCO,1432
hydroxymethyl,O=C(NCCO)OCO,O=C([N-]CCO)OCO,1444
mercapto,O=C(NCS)OCO,O=C([N-]CS)OCO,1445
formyl,O=CCNC(=O)OCO,O=CC[N-]C(=O)OCO,1445
acetamido,CC(=O)NCNC(=O)OCO,CC(=O)NC[N-]C(=O)OCO,1446
fluoro,O=C(NCF)OCO,O=C([N-]CF)OCO,1451
hydroxy,O=C(NCO)OCO,O=C([N-]CO)OCO,1453
methylthio,CSCNC(=O)OCO,CSC[N-]C(=O)OCO,1454
ethynyl,C#CCNC(=O)OCO,C#CC[N-]C(=O)OCO,1457
acetoxy,CC(=O)OCNC(=O)OCO,CC(=O)OC[N-]C(=O)OCO,1459
methoxycarbonyl,COC(=O)CNC(=O)OCO,COC(=O)C[N-]C(=O)OCO,1463
phenyl,O=C(NCc1ccccc1)OCO,O=C([N-]Cc1ccccc1)OCO,1465
methoxy,COCNC(=O)OCO,COC[N-]C(=O)OCO,1466
amino,NCNC(=O)OCO,NC[N-]C(=O)OCO,1467
dimethylamino,CN(C)CNC(=O)OCO,CN(C)C[N-]C(=O)OCO,1468
aminomethyl,NCCNC(=O)OCO,NCC[N-]C(=O)OCO,1468
acetyl,CC(=O)CNC(=O)OCO,CC(=O)C[N-]C(=O)OCO,1469
benzyl,O=C(NCCc1ccccc1)OCO,O=C([N-]CCc1ccccc1)OCO,1469
vinyl,C=CCNC(=O)OCO,C=CC[N-]C(=O)OCO,1470
cyclopropyl,O=C(NCC1CC1)OCO,O=C([N-]CC1CC1)OCO,1472
tert-butyl,CC(C)(C)CNC(=O)OCO,CC(C)(C)C[N-]C(=O)OCO,1474
isopropyl,CC(C)CNC(=O)OCO,CC(C)C[N-]C(=O)OCO,1477
ethyl,CCCNC(=O)OCO,CCC[N-]C(=O)OCO,1480
methyl,CCNC(=O)OCO,CC[N-]C(=O)OCO,1481
H,CNC(=O)OCO,C[N-]C(=O)OCO,1483